# Bonds broken and formed, calculated (gas phase, 298.15 K, bond dissociation enthalpies in kcal/mol, machine-learned potential, ±0.6 kcal/mol)

C#Cc1cccc(OCN(C)C)c1 + ClCl (chlorine) → Cl (hydrogen chloride) + C#Cc1ccc(Cl)c(OCN(C)C)c1; broken H-C in C#Cc1cccc(OCN(C)C)c1 112.7, Cl-Cl in ClCl (chlorine) 57.8; formed H-Cl in Cl (hydrogen chloride) 103.0, C-Cl in C#Cc1ccc(Cl)c(OCN(C)C)c1 95.6; ΔH 170.5 - 198.6 = -28.1 kcal/mol